Electron affinities of radicals, computed (gas phase, 298.15 K, machine-learned potential, ±0.6 kcal/mol)

radical	anion	electron affinity (kcal/mol)
[NH]C(=O)c1ccnc(Br)c1C(=O)O	[NH-]C(=O)c1ccnc(Br)c1C(=O)O	95.0
NC(=O)c1ccnc(Br)c1C([O])=O	NC(=O)c1ccnc(Br)c1C(=O)[O-]	105.5
[CH2]C(=O)C1=CCCC1Cl	[CH2-]C(=O)C1=CCCC1Cl	49.0
[NH]C(=S)NC=O	[NH-]C(=S)NC=O	76.9
NC(=S)[N]C=O	NC(=S)[N-]C=O	70.0
COC1CC[C](C=O)CC1C(C)(C)C	COC1CC[C-](C=O)CC1C(C)(C)C	38.4
N#C[C]1CCCC(CN)N1	N#C[C-]1CCCC(CN)N1	21.7
N#CC1CCCC(C[NH])N1	N#CC1CCCC(C[NH-])N1	30.3
N#CC1CCCC(CN)[N]1	N#CC1CCCC(CN)[N-]1	42.3
CS[C]1CC(S(C)(=O)=O)CCC1=O	CS[C-]1CC(S(C)(=O)=O)CCC1=O	50.0
CSC1C[C](S(C)(=O)=O)CCC1=O	CSC1C[C-](S(C)(=O)=O)CCC1=O	51.1
[CH2]S(=O)(=O)C1CCC(=O)C(SC)C1	[CH2-]S(=O)(=O)C1CCC(=O)C(SC)C1	60.4
CSC1CC(S(C)(=O)=O)C[CH]C1=O	CSC1CC(S(C)(=O)=O)C[CH-]C1=O	52.1